# Computed isomers (isolated molecules, 298.15 K)

## C13H16N3O6P (±1 kcal/mol)

isomer: enthalpy above the lowest of these (kcal/mol)
- CC(=O)[C@H](/C=C\C1CC1)[P@](C)c1nn(C(=O)O)nc1OC(=O)O: 0.0
- C[P@](CC#C/C=N\C1([N+](=O)[O-])OCCCO1)c1cnc(CO)o1: 103.9

## C9H12N2 (±0.2 kcal/mol)

- NC/C=N\Cc1ccccc1: 4.5
- NC/C=N/Cc1ccccc1: 0.0

## C11H17N4P (±0.7 kcal/mol)

- CP(C)c1ncn(C#C[C@]2(C)C[C@@H]2CN)n1: 28.5
- CP(C)[C@H]1CC[C@H](C#Cc2ncn[nH]2)CN1: 0.0